Geometry (computed, gas phase, Å, at the energy minimum):

13
C4H6ClNO
C -1.1357 0.3761 0.7016
C 1.3888 -1.6014 -1.1213
H 1.0274 -2.4963 -1.6290
C 0.2366 -0.7367 -0.7564
C -0.8654 1.7116 1.3571
H -0.4236 -0.4073 -1.5625
O -2.2591 -0.0223 0.5087
Cl 0.1700 2.7150 0.3112
H 1.9508 -1.8815 -0.2358
H -0.3396 1.5720 2.2971
H -1.8039 2.2313 1.5065
H 2.0409 -1.0781 -1.8210
N 0.0130 -0.3826 0.4438
SMILES: C/C=N/C(=O)CCl

13
C4H6ClNO
C -0.4491 1.0504 -0.4345
H -0.9978 -1.3172 0.3642
O -1.5647 1.0879 -0.8969
C 0.7213 -0.9230 -0.8703
C -0.0453 1.9252 0.7348
Cl 0.6066 0.9324 2.0637
H 0.7348 2.6194 0.4367
H 0.4329 -2.3115 0.7029
H -0.5298 -2.6304 -0.7322
C -0.1566 -1.8384 -0.0830
N 0.6023 0.3339 -1.0016
H -0.9188 2.4508 1.1006
H 1.5641 -1.3796 -1.3844
SMILES: C/C=N\C(=O)CCl